Computed positions (Å) and forces (meV/Å, ±9), distorted molecules. Atoms in the order of the SMILES, hydrogens last

## C[S@](=O)[C@@H](CO)COc1ccccc1

Energy above the relaxed shape: 2064 meV

C1: at (1.370, 0.675, -3.670); force (285, -252, 249)
S2: at (0.506, 1.281, -2.220); force (-164, 1089, 437)
O3: at (0.902, 2.715, -2.070); force (-388, 919, -685)
C4: at (1.422, 0.661, -0.849); force (876, -9221, -4837)
C5: at (2.799, 1.070, -0.695); force (716, 1754, 703)
O6: at (2.623, 2.258, 0.037); force (1042, 1371, 728)
C7: at (0.638, 0.242, 0.289); force (-1291, 1457, 2221)
O8: at (-0.385, -0.697, 0.012); force (574, 190, -636)
C9: at (-1.287, -0.946, 1.004); force (19, 91, 128)
C10: at (-2.296, -1.855, 0.685); force (27, 0, -9)
C11: at (-3.254, -2.181, 1.631); force (0, 11, 14)
C12: at (-3.220, -1.604, 2.900); force (-10, -12, -20)
C13: at (-2.215, -0.700, 3.207); force (3, -2, -15)
C14: at (-1.241, -0.362, 2.267); force (-24, -16, 3)
H15: at (1.162, -0.387, -3.786); force (17, 9, -4)
H16: at (2.438, 0.861, -3.574); force (-1, -3, -29)
H17: at (0.972, 1.228, -4.517); force (-86, 86, 104)
H18: at (1.644, -0.638, -1.375); force (-603, 2876, 949)
H19: at (3.330, 1.255, -1.633); force (-175, -118, -73)
H20: at (3.420, 0.410, -0.089); force (-322, -165, -35)
H21: at (2.103, 2.838, -0.539); force (61, 39, -17)
H22: at (1.266, -0.102, 1.115); force (93, 27, -144)
H23: at (0.213, 1.209, 0.567); force (-659, -135, 970)
H24: at (-2.308, -2.291, -0.303); force (-3, -6, -12)
H25: at (-4.033, -2.885, 1.377); force (7, 3, 0)
H26: at (-3.970, -1.858, 3.635); force (5, 2, 0)
H27: at (-2.178, -0.243, 4.186); force (4, 2, 8)
H28: at (-0.472, 0.347, 2.527); force (-1, 1, 4)

## FC[C@H]1O[C@@H]1C1CCC1

Energy above the relaxed shape: 6264 meV

F1: at (-1.515, 0.125, 3.429); force (-135, -383, 452)
C2: at (-0.264, -0.396, 3.073); force (-4617, -803, -3895)
C3: at (-0.028, 0.140, 1.579); force (-372, 7687, 14596)
O4: at (1.049, -0.475, 1.167); force (3296, -997, -3386)
C5: at (-0.327, -0.631, 0.645); force (-2922, -11528, -9366)
C6: at (-0.625, -0.147, -0.777); force (2876, -7153, 2612)
C7: at (-0.011, 1.015, -1.129); force (3508, 8392, -2118)
C8: at (0.228, 0.589, -2.523); force (3359, 954, -5357)
C9: at (0.407, -0.866, -2.027); force (135, 6011, 5109)
H10: at (0.385, 0.036, 3.633); force (4344, 3117, 3649)
H11: at (-0.204, -1.464, 3.360); force (-377, 231, -1252)
H12: at (-0.086, 1.281, 1.636); force (-33, -1468, -598)
H13: at (-0.561, -1.950, 0.884); force (-33, 4338, -755)
H14: at (-1.619, -0.256, -1.047); force (-1863, -194, -462)
H15: at (-0.593, 1.920, -1.153); force (-512, 586, 643)
H16: at (1.044, 1.409, -0.805); force (-1983, -1602, 556)
H17: at (1.338, 0.962, -3.043); force (-3161, -602, 1278)
H18: at (-0.604, 0.946, -3.355); force (1835, -1620, 2226)
H19: at (0.074, -1.663, -2.399); force (-3118, -6000, -3780)
H20: at (1.363, -1.155, -1.557); force (-229, 1033, -152)

## CC(=O)OC1=CCC[C@H]1OC(F)(F)F

Energy above the relaxed shape: 2541 meV

C1: at (0.602, 0.549, -3.378); force (701, -172, 364)
C2: at (0.899, 0.555, -1.913); force (5566, -1494, 3872)
O3: at (2.251, 0.174, -1.236); force (-8173, 2303, -3958)
O4: at (-0.199, 0.949, -1.207); force (1898, -602, -712)
C5: at (-0.110, 0.856, 0.166); force (10, -31, 592)
C6: at (-0.420, 1.839, 1.007); force (-45, 8, -123)
C7: at (-0.398, 1.358, 2.428); force (41, -12, 8)
C8: at (0.267, -0.028, 2.320); force (-5, 27, -28)
C9: at (0.131, -0.450, 0.861); force (45, -124, -59)
O10: at (-1.058, -1.280, 0.697); force (-52, 42, 18)
C11: at (-0.894, -2.371, -0.051); force (74, -70, -7)
F12: at (-0.006, -3.229, 0.469); force (-35, 35, -13)
F13: at (-2.056, -2.992, -0.154); force (-14, 1, 6)
F14: at (-0.460, -2.092, -1.291); force (-26, 7, 0)
H15: at (1.506, 0.317, -3.927); force (2, 0, -41)
H16: at (-0.162, -0.200, -3.579); force (-16, -71, 72)
H17: at (0.207, 1.516, -3.679); force (21, 60, 80)
H18: at (-0.693, 2.837, 0.702); force (1, 27, 4)
H19: at (-1.413, 1.295, 2.824); force (-9, 11, -11)
H20: at (0.163, 2.024, 3.082); force (-8, 2, -17)
H21: at (-0.166, -0.775, 2.980); force (-3, 2, -5)
H22: at (1.328, 0.057, 2.548); force (-5, 3, -11)
H23: at (0.991, -0.996, 0.487); force (30, 48, -35)

## C=C/C=C(/S)C(=O)CC#N

Energy above the relaxed shape: 1092 meV

C1: at (2.774, -2.017, -0.757); force (16, -40, -6)
C2: at (1.934, -1.056, -0.349); force (-56, 20, 36)
C3: at (0.504, -1.206, -0.536); force (113, -44, -52)
C4: at (-0.481, -0.343, -0.191); force (-238, 34, 23)
S5: at (-2.150, -0.920, -0.331); force (-1261, 2956, -1796)
C6: at (-0.206, 0.982, 0.431); force (22, -15, -20)
O7: at (0.852, 1.556, 0.306); force (-25, 4, 5)
C8: at (-1.313, 1.637, 1.268); force (1, 17, -7)
C9: at (-2.291, 2.295, 0.407); force (21, 26, 45)
N10: at (-3.050, 2.794, -0.309); force (-8, 46, -12)
H11: at (2.408, -2.918, -1.234); force (1, 6, 0)
H12: at (3.842, -1.920, -0.627); force (5, 2, -4)
H13: at (2.308, -0.154, 0.108); force (-2, 0, 1)
H14: at (0.190, -2.144, -0.980); force (-12, -2, -27)
H15: at (-2.807, 0.450, -1.181); force (1433, -3004, 1816)
H16: at (-0.836, 2.381, 1.901); force (-4, -4, -1)
H17: at (-1.832, 0.897, 1.876); force (-5, -2, -4)

## CC(=O)Oc1ccc(C(=O)N=[N+]=[N-])cc1

Energy above the relaxed shape: 2245 meV

C1: at (1.628, 4.244, 0.491); force (2559, -3074, -3478)
C2: at (1.176, 2.804, 0.711); force (1207, 13, 5238)
O3: at (1.310, 2.197, 1.820); force (-358, 1813, -3885)
O4: at (0.552, 2.322, -0.336); force (-749, -1687, -696)
C5: at (0.112, 0.982, -0.232); force (3318, -2316, 325)
C6: at (-1.139, 0.686, -0.644); force (-216, 4336, -165)
C7: at (-1.656, -0.517, -0.644); force (-1697, -6838, 606)
C8: at (-0.848, -1.658, -0.235); force (453, 2989, -912)
C9: at (-1.292, -3.026, -0.277); force (-6295, -881, -2209)
O10: at (-2.483, -3.300, -0.673); force (2660, 970, 1083)
N11: at (-0.464, -4.029, 0.029); force (2420, -2140, 1281)
N12: at (-0.973, -5.210, 0.042); force (3648, 12902, -515)
N13: at (-1.320, -6.195, 0.028); force (-3720, -11125, 61)
C14: at (0.489, -1.357, 0.037); force (115, -4417, 820)
C15: at (1.022, -0.158, 0.082); force (-1558, 6286, -559)
H16: at (1.976, 4.720, 1.333); force (645, 770, 1804)
H17: at (0.887, 4.744, -0.018); force (-1857, 1313, -769)
H18: at (2.485, 4.206, -0.363); force (-1634, 17, 2134)
H19: at (-1.736, 1.540, -0.894); force (-435, 234, -284)
H20: at (-2.702, -0.791, -0.908); force (908, 674, 112)
H21: at (1.132, -2.222, 0.290); force (-357, 571, -154)
H22: at (1.982, 0.141, 0.409); force (943, -409, 160)

## COc1ccc(C[C@H](C=O)[N+](=O)[O-])cc1

Energy above the relaxed shape: 4878 meV

C1: at (-4.038, -2.057, 0.580); force (5541, 380, 2526)
O2: at (-3.632, -1.107, -0.390); force (2761, 1031, 996)
C3: at (-2.232, -0.860, -0.341); force (-1798, 3841, -4717)
C4: at (-1.269, -1.378, 0.365); force (2097, -3336, 2889)
C5: at (0.134, -1.013, 0.159); force (-1226, -425, 2612)
C6: at (0.500, 0.077, -0.548); force (-1913, -991, -4102)
C7: at (1.901, 0.372, -0.826); force (1445, 931, -1406)
C8: at (2.223, 1.522, 0.117); force (-3885, 3157, -233)
C9: at (3.554, 1.992, -0.057); force (6271, 3021, -5270)
O10: at (4.034, 2.679, -1.182); force (-3263, -3789, 6510)
N11: at (1.998, 1.104, 1.622); force (-3678, 6767, -4214)
O12: at (1.247, 1.767, 2.304); force (-769, 297, 109)
O13: at (2.694, 0.291, 1.949); force (5372, -7271, 3250)
C14: at (-0.506, 0.630, -1.530); force (1173, -3287, 4946)
C15: at (-1.748, 0.235, -1.360); force (-6062, -2211, 1855)
H16: at (-3.713, -1.856, 1.766); force (-582, -28, -3134)
H17: at (-5.017, -2.056, 0.551); force (-4812, -427, -222)
H18: at (-3.539, -2.967, 0.278); force (-418, -694, 340)
H19: at (-1.490, -2.216, 1.115); force (495, 1350, -1108)
H20: at (0.812, -1.512, 0.901); force (-301, 481, -1167)
H21: at (2.087, 0.769, -1.981); force (-291, -1162, 3161)
H22: at (2.534, -0.500, -0.548); force (-125, 647, -554)
H23: at (1.448, 2.436, -0.064); force (1719, -2193, 381)
H24: at (4.336, 1.566, 0.654); force (-792, 860, -804)
H25: at (-0.423, 1.466, -2.044); force (1366, 3599, -2608)
H26: at (-2.684, 0.727, -1.784); force (1673, -548, -38)

## C=C[C@H](C=O)S/C=C\[C@H]1CO1

Energy above the relaxed shape: 601 meV

C1: at (2.213, -1.704, 1.818); force (1451, -1459, 228)
C2: at (1.026, -1.187, 1.715); force (-972, 1470, 85)
C3: at (0.747, 0.229, 2.017); force (-23, 1958, 1440)
C4: at (-0.469, 0.528, 2.946); force (-769, -6720, -2214)
O5: at (-1.350, -0.360, 3.092); force (2010, 2939, 14)
S6: at (0.381, 1.283, 0.572); force (-140, -116, -321)
C7: at (-1.027, 0.442, -0.045); force (-583, -289, -1335)
C8: at (-1.357, 0.329, -1.361); force (2111, 872, 554)
C9: at (-0.504, 0.825, -2.489); force (-41, 769, 54)
C10: at (-0.647, 0.285, -3.862); force (-517, 968, 1851)
O11: at (-1.267, 1.537, -3.531); force (781, -445, 286)
H12: at (3.052, -1.147, 2.182); force (295, 262, 51)
H13: at (2.380, -2.756, 1.609); force (32, 171, -64)
H14: at (0.187, -1.730, 1.382); force (-766, -742, -321)
H15: at (1.613, 0.809, 2.458); force (-609, -902, -413)
H16: at (-0.461, 1.466, 3.327); force (-520, 3075, 1531)
H17: at (-1.699, 0.007, 0.683); force (16, 88, 181)
H18: at (-2.263, -0.124, -1.655); force (-930, -488, -100)
H19: at (0.459, 1.343, -2.216); force (-1140, -685, -347)
H20: at (0.190, 0.303, -4.488); force (1038, 239, -952)
H21: at (-1.338, -0.492, -4.013); force (-725, -966, -212)

## C#CCc1ccc(C#C)o1

Energy above the relaxed shape: 469 meV

C1: at (-1.601, 3.160, 1.282); force (1, -5, -3)
C2: at (-0.783, 2.287, 1.419); force (16, -13, 4)
C3: at (0.220, 1.231, 1.572); force (5, 26, -3)
C4: at (0.383, 0.405, 0.338); force (-20, -47, -7)
C5: at (0.812, 0.676, -0.921); force (12, -10, -23)
C6: at (0.718, -0.546, -1.650); force (20, 56, -9)
C7: at (0.237, -1.475, -0.777); force (-60, -225, -7)
C8: at (-0.061, -2.848, -0.917); force (-1322, -6209, -720)
C9: at (-0.330, -4.103, -1.062); force (2286, 10635, 1222)
O10: at (0.027, -0.902, 0.447); force (0, 32, 33)
H11: at (-2.327, 3.924, 1.160); force (-5, 9, 2)
H12: at (1.175, 1.683, 1.844); force (-4, -3, -5)
H13: at (-0.064, 0.569, 2.389); force (-8, -8, 12)
H14: at (1.143, 1.633, -1.284); force (0, 4, -6)
H15: at (0.970, -0.725, -2.679); force (0, -2, -4)
H16: at (-0.535, -5.052, -1.171); force (-919, -4241, -487)